# Effects of one substituent, calculated (gas phase, 298.15 K, ±0.02 eV)

## Bond dissociation enthalpy

substituent: molecule, product, bond dissociation enthalpy (eV)
acetyl: CC(=O)CNC(=O)NCCO, CC(=O)CNC(=O)N[CH]CO + [H], 4.037
ethynyl: C#CCNC(=O)NCCO, C#CCNC(=O)N[CH]CO + [H], 4.059
carbamoyl: NC(=O)CNC(=O)NCCO, NC(=O)CNC(=O)N[CH]CO + [H], 4.059
tert-butyl: CC(C)(C)CNC(=O)NCCO, CC(C)(C)CNC(=O)N[CH]CO + [H], 4.063
dimethylamino: CN(C)CNC(=O)NCCO, CN(C)CNC(=O)N[CH]CO + [H], 4.067
trifluoromethyl: O=C(NCCO)NCC(F)(F)F, O=C(N[CH]CO)NCC(F)(F)F + [H], 4.068
amino: NCNC(=O)NCCO, NCNC(=O)N[CH]CO + [H], 4.069
carboxy: O=C(O)CNC(=O)NCCO, O=C(O)CNC(=O)N[CH]CO + [H], 4.070
vinyl: C=CCNC(=O)NCCO, C=CCNC(=O)N[CH]CO + [H], 4.077
methoxycarbonyl: COC(=O)CNC(=O)NCCO, COC(=O)CNC(=O)N[CH]CO + [H], 4.078
methyl: CCNC(=O)NCCO, CCNC(=O)N[CH]CO + [H], 4.081
phenyl: O=C(NCCO)NCc1ccccc1, O=C(N[CH]CO)NCc1ccccc1 + [H], 4.087
ethyl: CCCNC(=O)NCCO, CCCNC(=O)N[CH]CO + [H], 4.089
benzyl: O=C(NCCO)NCCc1ccccc1, O=C(N[CH]CO)NCCc1ccccc1 + [H], 4.094
acetamido: CC(=O)NCNC(=O)NCCO, CC(=O)NCNC(=O)N[CH]CO + [H], 4.096
chloro: O=C(NCCl)NCCO, O=C(N[CH]CO)NCCl + [H], 4.100
hydroxymethyl: O=C(NCCO)NCCO, O=C(N[CH]CO)NCCO + [H], 4.100
methylsulfonyl: CS(=O)(=O)CNC(=O)NCCO, CS(=O)(=O)CNC(=O)N[CH]CO + [H], 4.119
isopropyl: CC(C)CNC(=O)NCCO, CC(C)CNC(=O)N[CH]CO + [H], 4.132
aminomethyl: NCCNC(=O)NCCO, NCCNC(=O)N[CH]CO + [H], 4.209

## Deprotonation enthalpy

substituent: molecule, product, deprotonation enthalpy (eV)
nitro: NC(=O)CCCC[N+](=O)[O-], NC(=O)CCC[CH-][N+](=O)[O-], 14.890
formyl: NC(=O)CCCCC=O, NC(=O)CCC[CH-]C=O, 14.947
acetyl: CC(=O)CCCCC(N)=O, CC(=O)[CH-]CCCC(N)=O, 15.088
carboxy: NC(=O)CCCCC(=O)O, NC(=O)CCC[CH-]C(=O)O, 15.216
methoxycarbonyl: COC(=O)CCCCC(N)=O, COC(=O)[CH-]CCCC(N)=O, 15.408
cyano: N#CCCCCC(N)=O, N#C[CH-]CCCC(N)=O, 15.705
methylsulfonyl: CS(=O)(=O)CCCCC(N)=O, CS(=O)(=O)[CH-]CCCC(N)=O, 15.796

nitro: O=[N+]([O-])CSCc1ccccc1, O=[N+]([O-])[CH-]SCc1ccccc1, 14.866
formyl: O=CCSCc1ccccc1, O=C[CH-]SCc1ccccc1, 15.169
methylsulfonyl: CS(=O)(=O)CSCc1ccccc1, CS(=O)(=O)[CH-]SCc1ccccc1, 15.266
acetyl: CC(=O)CSCc1ccccc1, CC(=O)[CH-]SCc1ccccc1, 15.278
carboxy: O=C(O)CSCc1ccccc1, O=C(O)[CH-]SCc1ccccc1, 15.285
cyano: N#CCSCc1ccccc1, N#C[CH-]SCc1ccccc1, 15.352
methoxycarbonyl: COC(=O)CSCc1ccccc1, COC(=O)[CH-]SCc1ccccc1, 15.444
carbamoyl: NC(=O)CSCc1ccccc1, NC(=O)[CH-]SCc1ccccc1, 15.529